A molecule relaxed and distorted, computed positions (Å). Atoms in the order of the SMILES, hydrogens last

C=C(C=O)/C=C/C(N)=O

Relaxed:
{"atoms": ["C", "C", "C", "O", "C", "C", "C", "N", "O", "H", "H", "H", "H", "H", "H", "H"],
 "positions": [[0.548, -0.945, -2.583], [-0.113, -0.379, -1.557], [-1.473, 0.126, -1.862], [-2.226, 0.652, -1.076], [0.497, -0.283, -0.236], [-0.047, 0.254, 0.864], [0.744, 0.256, 2.125], [0.103, 0.82, 3.183], [1.866, -0.207, 2.214], [0.094, -1.016, -3.562], [1.544, -1.345, -2.461], [-1.771, -0.017, -2.916], [1.498, -0.689, -0.138], [-1.039, 0.68, 0.853], [-0.81, 1.22, 3.094], [0.585, 0.872, 4.061]]}

3930 meV higher:
{"atoms": ["C", "C", "C", "O", "C", "C", "C", "N", "O", "H", "H", "H", "H", "H", "H", "H"],
 "positions": [[0.548, -0.945, -2.583], [-0.31, -0.209, -1.249], [-1.473, 0.126, -1.862], [-2.226, 0.652, -1.076], [0.497, -0.283, -0.236], [-0.047, 0.254, 0.864], [0.744, 0.256, 2.125], [0.103, 0.82, 3.183], [1.866, -0.207, 2.214], [0.094, -1.016, -3.562], [1.544, -1.345, -2.461], [-1.771, -0.017, -2.916], [1.498, -0.689, -0.138], [-1.039, 0.68, 0.853], [-0.81, 1.22, 3.094], [0.585, 0.872, 4.061]]}